Conformers (calculated, gas phase, atoms numbered as in the SMILES, hydrogens last, machine-learned potential, ±0.4 kJ/mol)

CC(=O)N[C@@H]1CNC[C@@H]2CCC[C@@H]21

conformer: shape | energy above the lowest (kJ/mol)
- 1: C1-C2-N4-C5 177°; C2-N4-C5-C6 -138°; N4 on C5 axial; C10 on C9 axial; C12 on C13 equatorial | 0.0
- 2: C1-C2-N4-C5 177°; C2-N4-C5-C6 -81°; N4 on C5 equatorial; C10 on C9 equatorial; C12 on C13 axial | 7.5
- 3: C1-C2-N4-C5 -174°; C2-N4-C5-C6 -159°; N4 on C5 equatorial; C10 on C9 equatorial; C12 on C13 axial | 8.5
- 4: C1-C2-N4-C5 179°; C2-N4-C5-C6 -132°; N4 on C5 axial; C10 on C9 axial; C12 on C13 equatorial | 15.6
- 5: C1-C2-N4-C5 14°; C2-N4-C5-C6 -146°; N4 on C5 equatorial; C10 on C9 equatorial; C12 on C13 axial | 16.2

CC(=O)N[C@@H]1CNC[C@@H]2CCC[C@H]21

- 1: C1-C2-N4-C5 -179°; C2-N4-C5-C6 -78°; N4 on C5 equatorial; C10 on C9 equatorial; C12 on C13 equatorial | 0.0
- 2: C1-C2-N4-C5 -174°; C2-N4-C5-C6 -147°; N4 on C5 equatorial; C10 on C9 equatorial; C12 on C13 equatorial | 1.1
- 3: C1-C2-N4-C5 176°; C2-N4-C5-C6 68°; N4 on C5 equatorial; C10 on C9 equatorial; C12 on C13 equatorial | 5.0
- 4: C1-C2-N4-C5 10°; C2-N4-C5-C6 -136°; N4 on C5 equatorial; C10 on C9 equatorial; C12 on C13 equatorial | 8.8
- 5: C1-C2-N4-C5 175°; C2-N4-C5-C6 -78° | 20.4